Acidities of O=CC1CCC(Cl)CC1, calculated (gas phase, 298.15 K, ±0.02 eV)

ion formed: atom, deprotonation enthalpy (eV)
- O=C[C-]1CCC(Cl)CC1: C, 15.471